**Acidities, calculated (gas phase, 298.15 K, machine-learned potential, ±0.02 eV)**

CC(C)CC(O)CF

ion formed: atom | deprotonation enthalpy (eV)
CC(C)CC([O-])CF: O | 15.916

CC(C)CC(O)CN

CC(C)CC([O-])CN: O | 16.123
CC(C)CC(O)C[NH-]: N | 16.564

CC(C)CC(O)CS

CC(C)CC(O)C[S-]: S | 14.922